Computed conformers (isolated molecules, atoms numbered as in the SMILES, hydrogens last, ±0.4 kJ/mol)

C[S@@](=O)[C@@H](c1ccccc1)C(F)F

| conformer | shape | ΔE (kJ/mol) |
| --- | --- | --- |
| 1 | C1-S2-C4-C5 66°; S2-C4-C5-C6 55°; S2-C4-C11-F12 175° | 0.0 |
| 2 | C1-S2-C4-C5 -45°; S2-C4-C5-C6 103°; S2-C4-C11-F12 -54° | 6.9 |
| 3 | C1-S2-C4-C5 163°; S2-C4-C5-C6 60°; S2-C4-C11-F12 71° | 7.3 |
| 4 | C1-S2-C4-C5 -58°; S2-C4-C5-C6 102°; S2-C4-C11-F12 52° | 13.1 |
| 5 | C1-S2-C4-C5 59°; S2-C4-C5-C6 61°; S2-C4-C11-F12 -47° | 14.2 |

C[S@@](=O)[C@H](c1ccccc1)C(F)F

| conformer | shape | ΔE (kJ/mol) |
| --- | --- | --- |
| 1 | C1-S2-C4-C5 -50°; S2-C4-C5-C6 116°; S2-C4-C11-F12 -57° | 0.0 |
| 2 | C1-S2-C4-C5 60°; S2-C4-C5-C6 -109°; S2-C4-C11-F12 -170° | 6.2 |
| 3 | C1-S2-C4-C5 -69°; S2-C4-C5-C6 112°; S2-C4-C11-F12 52° | 9.0 |
| 4 | C1-S2-C4-C5 -177°; S2-C4-C5-C6 -78°; S2-C4-C11-F12 36° | 10.7 |
| 5 | C1-S2-C4-C5 -150°; S2-C4-C5-C6 -62°; S2-C4-C11-F12 -55° | 13.7 |